## Computed geometry of C1CC[C@]23NCN[C@H]2CC[C@@H]3C1, C10H18N2 (isolated molecules, Å, at the energy minimum)

30
C1CC[C@]23NCN[C@H]2CC[C@@H]3C1 C10H18N2
C -0.39 -0.33 0.08
H -1.13 1.29 -1.13
C 1.29 0.58 -2.21
H -0.69 2.20 2.25
C 0.92 1.50 0.91
H 0.60 2.22 0.16
C -1.14 0.27 1.31
H 1.17 1.66 -2.11
C -1.65 -1.95 1.17
C -0.08 -0.06 -2.43
C 1.06 0.11 0.28
H -0.54 0.33 -3.34
H 0.25 -2.21 0.53
H 1.85 1.86 1.35
H 0.03 -1.14 -2.55
H -1.61 -2.93 1.63
C -0.98 0.21 -1.23
H 2.16 -1.05 -1.14
C -0.19 1.28 1.96
H 1.49 -0.54 1.06
H -2.61 -1.83 0.68
C 1.95 0.00 -0.96
H 2.91 0.49 -0.77
H -1.96 -0.24 -1.37
H -0.72 -1.09 2.75
H 1.93 0.41 -3.07
N -0.59 -1.79 0.16
N -1.51 -0.88 2.15
H 0.25 0.85 2.86
H -2.07 0.75 0.99

Rotational constants (GHz): 1.533, 0.891, 0.709